Calculated enthalpies of homolysis (gas phase, 298.15 K, from a machine-learned potential, ±0.6 kcal/mol):

**CNC(=O)CC=[N+]=[N-]**

| bond | radicals formed | enthalpy of homolysis (kcal/mol) |
| --- | --- | --- |
| C-N | methyl radical ([CH3]) + [N-]=[N+]=CCC([NH])=O | 94.4 |
| C-N | C[NH] + [N-]=[N+]=CC[C]=O | 95.8 |
| C-C | CN[C]=O + [CH2]C=[N+]=[N-] | 68.1 |
| C-C | [CH2]C(=O)NC + [CH]=[N+]=[N-] | 81.3 |
| C-H | [CH2]NC(=O)CC=[N+]=[N-] + hydrogen atom ([H]) | 94.0 |
| N-H | C[N]C(=O)CC=[N+]=[N-] + hydrogen atom ([H]) | 106.6 |
| C-H | CNC(=O)[CH]C=[N+]=[N-] + hydrogen atom ([H]) | 75.0 |
| C-H | CNC(=O)C[C]=[N+]=[N-] + hydrogen atom ([H]) | 95.3 |

**CC(=O)OC1CC(=O)N(OC(C)=O)C1**

| bond | radicals formed | enthalpy of homolysis (kcal/mol) |
| --- | --- | --- |
| C-C | methyl radical ([CH3]) + CC(=O)ON1CC(O[C]=O)CC1=O | 95.3 |
| C-O | acetyl radical (C[C]=O) + CC(=O)ON1CC([O])CC1=O | 101.3 |
| C-O | CC([O])=O + CC(=O)ON1C[CH]CC1=O | 88.6 |
| N-O | CC(=O)OC1C[N]C(=O)C1 + CC([O])=O | 59.9 |
| C-O | CC(=O)OC1CC(=O)N([O])C1 + acetyl radical (C[C]=O) | 70.5 |
| C-C | CC(=O)OC1CC(=O)N(O[C]=O)C1 + methyl radical ([CH3]) | 96.5 |
| C-H | [CH2]C(=O)OC1CC(=O)N(OC(C)=O)C1 + hydrogen atom ([H]) | 98.6 |
| C-H | CC(=O)O[C]1CC(=O)N(OC(C)=O)C1 + hydrogen atom ([H]) | 99.5 |
| C-H | CC(=O)OC1[CH]C(=O)N(OC(C)=O)C1 + hydrogen atom ([H]) | 97.7 |
| C-H | [CH2]C(=O)ON1CC(OC(C)=O)CC1=O + hydrogen atom ([H]) | 99.4 |
| C-H | CC(=O)OC1[CH]N(OC(C)=O)C(=O)C1 + hydrogen atom ([H]) | 94.9 |

**C[Si](C)(C)C12CCCC1C(CCO)C2**

| bond | radicals formed | enthalpy of homolysis (kcal/mol) |
| --- | --- | --- |
| C-Si | methyl radical ([CH3]) + C[Si](C)C12CCCC1C(CCO)C2 | 92.2 |
| C-Si | C[Si](C)C + OCCC1C[C]2CCCC21 | 92.1 |
| C-C | C[Si](C)(C)C12C[CH]C1CCC2 + [CH2]CO | 89.4 |
| C-C | [CH2]C1CC2([Si](C)(C)C)CCCC12 + [CH2]O | 85.9 |
| C-O | [CH2]CC1CC2([Si](C)(C)C)CCCC12 + hydroxyl radical ([OH]) | 93.8 |
| C-H | [CH2][Si](C)(C)C12CCCC1C(CCO)C2 + hydrogen atom ([H]) | 100.9 |
| C-H | C[Si](C)(C)C12[CH]CCC1C(CCO)C2 + hydrogen atom ([H]) | 96.2 |
| C-H | C[Si](C)(C)C12C[CH]CC1C(CCO)C2 + hydrogen atom ([H]) | 99.3 |
| C-H | C[Si](C)(C)C12CC[CH]C1C(CCO)C2 + hydrogen atom ([H]) | 97.2 |
| C-H | C[Si](C)(C)C12CCC[C]1C(CCO)C2 + hydrogen atom ([H]) | 100.9 |
| C-H | C[Si](C)(C)C12CCCC1[C](CCO)C2 + hydrogen atom ([H]) | 97.0 |
| C-H | C[Si](C)(C)C12CCCC1C([CH]CO)C2 + hydrogen atom ([H]) | 99.1 |
| C-H | C[Si](C)(C)C12CCCC1C(C[CH]O)C2 + hydrogen atom ([H]) | 94.8 |
| O-H | C[Si](C)(C)C12CCCC1C(CC[O])C2 + hydrogen atom ([H]) | 104.5 |
| C-H | C[Si](C)(C)C12[CH]C(CCO)C1CCC2 + hydrogen atom ([H]) | 97.8 |